Conformers, calculated (gas phase, atoms numbered as in the SMILES, hydrogens last, ±0.4 kJ/mol)

CN[C@@]1(/N=N/c2c(CO)cccc2[C@@H](C)OC)[C@H](F)CCC[C@H]1S:

conformer  shape                                                                                                                                                                                                                                    energy above the lowest (kJ/mol)
1          C1-N2-C3-N4 -60°; N2-C3-N4-N5 -133°; N4-N5-C6-C7 -59°; C6-C7-C8-O9 -68°; C7-C8-O9-H31 69°; N2 on C3 axial; N4 on C3 equatorial; F19 on C18 axial; S24 on C23 equatorial                                                                  0.00
2          C1-N2-C3-N4 -57°; N2-C3-N4-N5 -143°; N4-N5-C6-C7 -127°; C6-C7-C8-O9 -61°; C7-C8-O9-H31 46°; N2 on C3 axial; N4 on C3 equatorial; F19 on C18 axial; S24 on C23 equatorial; hydrogen bond O9-H···N5 2.12 Å                                 4.57
3          C1-N2-C3-N4 -69°; N2-C3-N4-N5 97°; N4-N5-C6-C7 -112°; C6-C7-C8-O9 75°; C7-C8-O9-H31 53°; N2 on C3 axial; N4 on C3 equatorial; F19 on C18 axial; S24 on C23 equatorial                                                                    9.54
4          C1-N2-C3-N4 -141°; N2-C3-N4-N5 34°; N4-N5-C6-C7 55°; C6-C7-C8-O9 54°; C7-C8-O9-H31 -122°; N2 on C3 axial; N4 on C3 equatorial; F19 on C18 axial; S24 on C23 equatorial; hydrogen bond N2-H···N5 2.00 Å                                   22.63
5          C1-N2-C3-N4 160°; N2-C3-N4-N5 -60°; N4-N5-C6-C7 -129°; C6-C7-C8-O9 59°; C7-C8-O9-H31 -80°; N2 on C3 axial; N4 on C3 equatorial; F19 on C18 axial; S24 on C23 equatorial; hydrogen bond O9-H···N2 2.12 Å; hydrogen bond O9-H···N5 2.26 Å  43.31

CN[C@@]1(/N=N/c2c(CO)cccc2[C@H](C)OC)[C@@H](F)CCC[C@@H]1S:

conformer  shape                                                                                                                                                                                                    energy above the lowest (kJ/mol)
1          C1-N2-C3-N4 -64°; N2-C3-N4-N5 -23°; N4-N5-C6-C7 -39°; C6-C7-C8-O9 84°; C7-C8-O9-H31 -66°; N2 on C3 axial; N4 on C3 equatorial; F19 on C18 equatorial; S24 on C23 axial; hydrogen bond O9-H···N4 2.11 Å   0.00
2          C1-N2-C3-N4 -65°; N2-C3-N4-N5 167°; N4-N5-C6-C7 -42°; C6-C7-C8-O9 83°; C7-C8-O9-H31 -69°; N2 on C3 equatorial; N4 on C3 axial; F19 on C18 axial; S24 on C23 equatorial; hydrogen bond O9-H···N4 2.05 Å   6.92
3          C1-N2-C3-N4 161°; N2-C3-N4-N5 -11°; N4-N5-C6-C7 -144°; C6-C7-C8-O9 -178°; C7-C8-O9-H31 -178°; N2 on C3 equatorial; N4 on C3 axial; F19 on C18 axial; S24 on C23 equatorial                               12.34
4          C1-N2-C3-N4 -56°; N2-C3-N4-N5 -72°; N4-N5-C6-C7 -147°; C6-C7-C8-O9 -61°; C7-C8-O9-H31 64°; N2 on C3 axial; N4 on C3 equatorial; F19 on C18 equatorial; S24 on C23 axial; hydrogen bond O9-H···N5 2.14 Å  25.07
5          C1-N2-C3-N4 47°; N2-C3-N4-N5 40°; N4-N5-C6-C7 42°; C6-C7-C8-O9 158°; C7-C8-O9-H31 178°; N2 on C3 equatorial; N4 on C3 axial; F19 on C18 axial; S24 on C23 equatorial                                     32.43

CN[C@@]1(NC(=O)[C@@H]2CSC[C@@H](N(C)C)C2)CCNC1:

conformer  shape                                                                                                                                                                energy above the lowest (kJ/mol)
1          C1-N2-C3-N4 56°; N2-C3-N4-C5 58°; C3-N4-C5-O6 -5°; N4-C5-C7-C8 18°; C10-C11-N12-C13 75°; C5 on C7 axial; N12 on C11 equatorial                                       0.00
2          C1-N2-C3-N4 -57°; N2-C3-N4-C5 -53°; C3-N4-C5-O6 -5°; N4-C5-C7-C8 -122°; C10-C11-N12-C13 -46°; C5 on C7 equatorial; N12 on C11 axial                                  4.06
3          C1-N2-C3-N4 -57°; N2-C3-N4-C5 -55°; C3-N4-C5-O6 -3°; N4-C5-C7-C8 -134°; C10-C11-N12-C13 -49°; C5 on C7 equatorial; N12 on C11 axial                                  4.57
4          C1-N2-C3-N4 -179°; N2-C3-N4-C5 -56°; C3-N4-C5-O6 -10°; N4-C5-C7-C8 20°; C10-C11-N12-C13 -72°; C5 on C7 axial; N12 on C11 equatorial; hydrogen bond N2-H···O6 2.20 Å  14.46
5          C1-N2-C3-N4 -71°; N2-C3-N4-C5 166°; C3-N4-C5-O6 -4°; N4-C5-C7-C8 15°; C10-C11-N12-C13 -177°; C5 on C7 axial; N12 on C11 equatorial; hydrogen bond N18-H···O6 2.29 Å  15.92

CN[C@@]1(NC(=O)[C@@H]2CSC[C@H](N(C)C)C2)CCNC1:

conformer  shape                                                                                                                                      energy above the lowest (kJ/mol)
1          C1-N2-C3-N4 -55°; N2-C3-N4-C5 -52°; C3-N4-C5-O6 -6°; N4-C5-C7-C8 -116°; C10-C11-N12-C13 -74°; C5 on C7 equatorial; N12 on C11 equatorial   0.00
2          C1-N2-C3-N4 -56°; N2-C3-N4-C5 -54°; C3-N4-C5-O6 -3°; N4-C5-C7-C8 -124°; C10-C11-N12-C13 -165°; C5 on C7 equatorial; N12 on C11 equatorial  3.15
3          C1-N2-C3-N4 51°; N2-C3-N4-C5 176°; C3-N4-C5-O6 -1°; N4-C5-C7-C8 -114°; C10-C11-N12-C13 70°; C5 on C7 equatorial; N12 on C11 equatorial     14.98
4          C1-N2-C3-N4 -82°; N2-C3-N4-C5 180°; C3-N4-C5-O6 -6°; N4-C5-C7-C8 -124°; C10-C11-N12-C13 72°; C5 on C7 equatorial; N12 on C11 equatorial    20.79
5          C1-N2-C3-N4 -173°; N2-C3-N4-C5 65°; C3-N4-C5-O6 9°; N4-C5-C7-C8 56°; C10-C11-N12-C13 -175°; C5 on C7 equatorial; N12 on C11 equatorial     25.09

CN[C@@]1(NC(=O)[C@@H]2OCC[C@@H]2F)COC[C@H]([N+](=O)[O-])CO1:

conformer  shape                                                                                                                      energy above the lowest (kJ/mol)
1          C1-N2-C3-N4 51°; N2-C3-N4-C5 54°; C3-N4-C5-O6 -1°; N4-C5-C7-O8 7°; C15-C16-N17-O18 102°                                    0.00
2          C1-N2-C3-N4 -106°; N2-C3-N4-C5 64°; C3-N4-C5-O6 -7°; N4-C5-C7-O8 6°; C15-C16-N17-O18 -12°                                  0.38
3          C1-N2-C3-N4 49°; N2-C3-N4-C5 55°; C3-N4-C5-O6 -4°; N4-C5-C7-O8 -154°; C15-C16-N17-O18 -2°                                  1.85
4          C1-N2-C3-N4 46°; N2-C3-N4-C5 57°; C3-N4-C5-O6 -2°; N4-C5-C7-O8 7°; C15-C16-N17-O18 110°                                    7.12
5          C1-N2-C3-N4 177°; N2-C3-N4-C5 57°; C3-N4-C5-O6 -10°; N4-C5-C7-O8 6°; C15-C16-N17-O18 171°; hydrogen bond N2-H···O6 2.13 Å  8.25

CN[C@@]1(NC(=O)[C@@H]2OCC[C@H]2F)COC[C@H]([N+](=O)[O-])CO1:

conformer  shape                                                                                                                         energy above the lowest (kJ/mol)
1          C1-N2-C3-N4 51°; N2-C3-N4-C5 52°; C3-N4-C5-O6 6°; N4-C5-C7-O8 -3°; C15-C16-N17-O18 -169°                                      0.00
2          C1-N2-C3-N4 56°; N2-C3-N4-C5 54°; C3-N4-C5-O6 13°; N4-C5-C7-O8 1°; C15-C16-N17-O18 84°                                        14.49
3          C1-N2-C3-N4 -75°; N2-C3-N4-C5 -178°; C3-N4-C5-O6 -12°; N4-C5-C7-O8 -23°; C15-C16-N17-O18 95°; hydrogen bond N4-H···O8 2.13 Å  17.89
4          C1-N2-C3-N4 173°; N2-C3-N4-C5 80°; C3-N4-C5-O6 -3°; N4-C5-C7-O8 -3°; C15-C16-N17-O18 91°; hydrogen bond N4-H···O8 2.06 Å      21.99
5          C1-N2-C3-N4 -66°; N2-C3-N4-C5 104°; C3-N4-C5-O6 5°; N4-C5-C7-O8 -15°; C15-C16-N17-O18 83°                                     25.00